# Computed isomers (gas phase, 298.15 K, ±0.011 eV)

## C9H18N2O

| isomer | ΔH relative to the lowest isomer listed (eV) |
| --- | --- |
| CC(=O)[C@@]1(CN)CCCN[C@H]1C | 0.000 |
| CC(=O)[C@@]1(CN)CCCN[C@@H]1C | 0.005 |

## C18H34N2S

| isomer | ΔH relative to the lowest isomer listed (eV) |
| --- | --- |
| CC(C)(C)N(C[C@@]1(C)CCCC[C@H]2CNCC[C@@H]21)[C@@H]1CS1 | 0.000 |
| CC(C)(C)N(C[C@@]1(C)CCCC[C@@H]2CNCC[C@@H]21)[C@H]1CS1 | 0.084 |
| CC(C)(C)N(C[C@@]1(C)CCCC[C@@H]2CNCC[C@H]21)[C@@H]1CS1 | 0.102 |
| CC(C)(C)N(C[C@@]1(C)CCCC[C@@H]2CNCC[C@H]21)[C@H]1CS1 | 0.130 |